Deprotonation enthalpies (calculated, gas phase, 298.15 K, machine-learned potential, ±0.02 eV):

CCCPS:

ion formed: atom | deprotonation enthalpy (eV)
- CCCP[S-]: S | 14.757

CC(=O)Oc1cc(C=O)on1:

- [CH2-]C(=O)Oc1cc(C=O)on1: C | 15.165

O=C(CF)OCCO:

- O=C([CH-]F)OCCO: C | 15.521
- O=C(CF)OCC[O-]: O | 15.760